# Calculated enthalpies of homolysis (isolated molecules, 298.15 K, some bonds left out, machine-learned potential, ±2 kJ/mol)

## CC1(S(N)(=O)=O)CCCOC1

bond,radicals formed,enthalpy of homolysis (kJ/mol)
N-H,CC1(S([NH])(=O)=O)CCCOC1 + [H],444
C-H,[CH2]C1(S(N)(=O)=O)CCCOC1 + [H],425
C-H,CC1(S(N)(=O)=O)C[CH]COC1 + [H],418
C-H,CC1(S(N)(=O)=O)[CH]CCOC1 + [H],416
C-H,CC1(S(N)(=O)=O)CC[CH]OC1 + [H],405
C-H,CC1(S(N)(=O)=O)[CH]OCCC1 + [H],405
C-C,[CH3] + NS(=O)(=O)[C]1CCCOC1,376
N-S,CC1([S](=O)=O)CCCOC1 + [NH2],316
C-S,C[C]1CCCOC1 + N[S](=O)=O,310

## O=C(OCO)C(O)Br

bond,radicals formed,enthalpy of homolysis (kJ/mol)
O-H,[O]C(Br)C(=O)OCO + [H],465
O-H,[O]COC(=O)C(O)Br + [H],450
C-O,[CH2]OC(=O)C(O)Br + [OH],422
C-O,O=[C]C(O)Br + [O]CO,422
C-H,O=C(O[CH]O)C(O)Br + [H],421
C-O,O=C([CH]Br)OCO + [OH],382
C-H,O=C(OCO)[C](O)Br + [H],376
C-C,O=[C]OCO + O[CH]Br,374
C-Br,O=C([CH]O)OCO + [Br],230